**Calculated geometry and vibrations (isolated molecules, Å, at the energy minimum)**

**Nc1ccc(C(=O)/C=C\[C@@H](O)B(O)O)cc1, C10H12BNO4**

Harmonic vibrations (cm^-1): 26, 45, 67, 86, 116, 126, 150, 215, 248, 268, 305, 323, 344, 345, 372, 395, 413, 419, 452, 489, 514, 539, 549, 578, 638, 646, 661, 678, 731, 785, 822, 832, 844, 859, 869, 878, 971, 992, 1009, 1020, 1022, 1036, 1066, 1077, 1089, 1147, 1151, 1196, 1205, 1239, 1284, 1314, 1325, 1338, 1364, 1368, 1408, 1440, 1468, 1474, 1559, 1618, 1642, 1653, 1670, 1688, 3013, 3160, 3178, 3178, 3191, 3205, 3210, 3543, 3585, 3694, 3819, 3860
Zero-point energy: 574.8 kJ/mol
Entropy at 298.15 K (vibrations below 60 cm^-1 counted as 60): 514.0 J/(mol K)
Rotational constants (GHz): 1.649, 0.207, 0.191

28
C10H12BNO4
C -1.5523 -1.4534 -0.4133
H -0.1182 -0.8140 2.5769
H -1.5925 -1.0849 -1.4284
N -2.9494 -4.2324 1.5517
O 0.8733 0.8060 1.0247
H 3.3321 2.8604 -2.6706
C -0.7765 -0.7941 0.5435
H -2.8447 -3.1070 -0.8433
H -1.2416 1.0680 -1.4373
C 0.7004 1.7770 -1.7345
O 2.8691 2.0191 -2.6628
C -2.2540 -2.6024 -0.0902
H 3.2529 4.9561 -0.4504
H -1.3929 -2.8464 3.1816
C -0.7246 -1.3198 1.8394
H 0.4063 2.2444 -2.6677
H -2.6374 -4.7351 2.3639
C -0.2387 1.1174 -1.0371
C -2.2043 -3.1189 1.2082
O 3.1046 4.2342 -1.0648
O 1.9929 3.2705 0.7832
H -3.2127 -4.8357 0.7926
H 2.5048 1.0564 -0.8782
B 2.4112 3.2056 -0.4933
C -1.4313 -2.4576 2.1724
C 2.1570 1.9375 -1.4286
C 0.0177 0.4104 0.2311
H 1.5487 2.4386 1.0314

**C=C[C@@H](OC/C=C/c1ccc(OC)cc1)C(N)=O, C14H17NO3**

Harmonic vibrations (cm^-1): 15, 18, 33, 50, 62, 98, 101, 104, 148, 165, 189, 207, 241, 264, 279, 316, 321, 341, 368, 397, 425, 447, 466, 517, 531, 542, 591, 602, 622, 649, 658, 729, 750, 772, 815, 831, 855, 861, 919, 948, 950, 976, 985, 994, 996, 1017, 1029, 1030, 1082, 1095, 1098, 1128, 1146, 1182, 1183, 1197, 1214, 1236, 1260, 1281, 1286, 1315, 1315, 1330, 1342, 1347, 1367, 1382, 1429, 1446, 1457, 1480, 1507, 1516, 1518, 1555, 1604, 1624, 1661, 1692, 1711, 1772, 2994, 3015, 3023, 3041, 3092, 3132, 3161, 3161, 3168, 3174, 3185, 3190, 3208, 3222, 3257, 3596, 3738
Zero-point energy: 755.7 kJ/mol
Entropy at 298.15 K (vibrations below 60 cm^-1 counted as 60): 582.2 J/(mol K)
Rotational constants (GHz): 1.221, 0.122, 0.115

35
C14H17NO3
C 1.8625 -6.4303 -0.5960
H 2.5805 -7.1763 -0.9184
H -1.5047 -0.6211 0.4291
C -1.3392 1.8698 -0.4935
O -0.5339 2.9210 0.0376
C 1.5337 -4.1110 -0.8998
C -0.4566 5.2687 0.4705
H 1.3849 6.2251 0.1755
H -0.5390 2.4161 2.2239
H 0.8684 -6.7023 -0.9543
C -1.9378 3.8441 1.8141
H -2.1180 1.5868 0.2217
H -1.8273 2.2338 -1.4046
H -1.6425 2.7859 3.5228
H -2.1398 4.1891 -0.2632
C -1.3052 4.0319 0.4293
H -0.9675 6.1508 0.8344
C 1.9725 -2.9172 -1.4835
C -0.4606 0.7055 -0.7865
N -1.3631 2.8773 2.5640
C 0.1130 -1.7200 -0.4926
H -1.1946 -2.9241 0.6975
H 2.8670 -2.9391 -2.0892
C 0.8244 5.3043 0.1152
H 1.3284 4.4182 -0.2406
H 1.8542 -6.3793 0.4940
C -0.6663 -0.5034 -0.2515
O 2.2909 -5.2065 -1.1618
C -0.3034 -2.9166 0.0829
O -2.8642 4.5410 2.1792
H 0.3588 0.8863 -1.4717
H 1.6348 -0.8367 -1.7427
C 1.2731 -1.7456 -1.2825
H 0.0272 -5.0151 0.3522
C 0.3894 -4.1110 -0.1112

**C=C[C@@H](OC/C=C\c1ccc(OC)cc1)C(N)=O, C14H17NO3**

Harmonic vibrations (cm^-1): 20, 35, 44, 65, 90, 96, 114, 125, 135, 178, 215, 233, 253, 276, 286, 325, 360, 377, 413, 417, 426, 467, 500, 516, 531, 549, 580, 610, 644, 669, 684, 714, 727, 758, 804, 826, 840, 865, 920, 930, 946, 955, 973, 979, 992, 994, 1028, 1030, 1064, 1080, 1095, 1115, 1130, 1162, 1183, 1196, 1212, 1214, 1258, 1283, 1293, 1310, 1313, 1336, 1349, 1364, 1402, 1410, 1433, 1441, 1453, 1481, 1507, 1510, 1517, 1554, 1604, 1620, 1660, 1690, 1691, 1762, 3013, 3022, 3032, 3078, 3092, 3142, 3155, 3161, 3166, 3179, 3190, 3197, 3207, 3221, 3248, 3581, 3720
Zero-point energy: 757.3 kJ/mol
Entropy at 298.15 K (vibrations below 60 cm^-1 counted as 60): 566.7 J/(mol K)
Rotational constants (GHz): 0.666, 0.268, 0.238

35
C14H17NO3
H 0.4590 5.1886 -2.5703
H -0.8046 1.8483 -2.3958
C 0.0879 1.3951 -1.9930
H -1.5105 -3.1865 0.6830
H -0.0759 3.7503 -3.4663
O -1.1269 -1.1619 0.7326
H 3.2701 -0.3075 -0.6289
H 0.2395 -1.9636 2.0530
H -1.7657 -2.2916 -0.8058
H -1.2264 -1.7488 4.0706
H -0.3626 0.8639 0.6094
C -2.9012 -1.8309 2.7951
H 3.2664 2.1231 -1.0924
C 2.3820 1.5256 -1.2609
C 1.2219 -0.6064 -1.2038
C 2.3733 0.1666 -1.0064
O 1.3323 3.4876 -1.9647
C 1.2340 2.1507 -1.7510
O 0.5722 0.1930 3.5386
C -1.6123 -1.6447 3.0653
N -0.0640 1.0785 1.5449
H -3.5962 -2.1020 3.5757
C -0.5892 -1.2464 2.0370
C 0.0941 0.0292 -1.7174
H 0.4389 1.9280 1.7264
H 0.5155 -3.8724 -0.2742
H -0.6634 4.0406 -1.8094
C -1.0920 -2.4043 0.0446
H 2.2153 -2.5219 -1.0834
H -0.8017 -0.5421 -1.9140
C 0.1893 4.1418 -2.4829
H -3.2857 -1.7006 1.7935
C 1.2599 -2.0434 -0.8969
C 0.2866 -2.8210 -0.4012
C 0.0404 0.0853 2.4490

**CCO[C@@H](c1c(NOC)cn(C(=O)Nc2cocn2)c1F)[C@@H]1CO1, C14H17FN4O5**

Harmonic vibrations (cm^-1): 8, 15, 25, 37, 41, 54, 60, 72, 89, 92, 100, 121, 129, 146, 180, 199, 210, 222, 235, 277, 280, 324, 331, 346, 355, 362, 381, 410, 422, 442, 497, 507, 523, 576, 629, 639, 675, 694, 710, 733, 740, 752, 760, 805, 810, 817, 858, 859, 868, 880, 906, 935, 948, 956, 978, 1019, 1043, 1078, 1093, 1104, 1115, 1129, 1135, 1149, 1160, 1164, 1179, 1183, 1186, 1203, 1213, 1222, 1235, 1260, 1281, 1289, 1303, 1336, 1347, 1366, 1385, 1404, 1415, 1426, 1448, 1461, 1468, 1488, 1497, 1502, 1504, 1518, 1522, 1534, 1543, 1594, 1613, 1668, 1694, 1776, 3014, 3028, 3046, 3065, 3102, 3109, 3115, 3123, 3135, 3138, 3140, 3212, 3288, 3315, 3345, 3532, 3649
Zero-point energy: 835.2 kJ/mol
Entropy at 298.15 K (vibrations below 60 cm^-1 counted as 60): 691.1 J/(mol K)
Rotational constants (GHz): 0.361, 0.121, 0.099

41
C14H17FN4O5
C -0.2053 3.1991 -3.5521
H -1.8256 3.6927 -2.2066
C 0.8053 -2.5709 1.1470
O 1.7998 2.3541 2.3963
H -0.5696 2.2066 -3.8135
C -0.9947 1.6098 -0.9972
H -0.5849 -3.2360 -0.2331
N -0.5953 -5.7296 0.0173
H 0.8824 3.1765 -3.5404
N 0.5802 -1.2337 0.7692
H -4.2002 0.8488 0.2314
H -0.6359 -7.8491 0.1685
C 3.1610 2.7519 2.4204
H -2.2386 2.3661 0.6519
C 0.9793 -5.5424 1.6044
F -1.0882 -1.4378 -0.8780
C -0.7363 3.6538 -2.2086
H -3.3523 0.1559 -1.2452
C 0.1946 -4.8555 0.7414
H -0.3590 4.6462 -1.9699
H 3.4408 2.7725 3.4710
N 1.3924 2.2599 1.0377
H 2.0018 -0.3865 2.1336
C -2.3119 1.8497 -0.3002
H 1.7166 -5.2791 2.3326
C -0.2627 -0.6735 -0.1574
N 0.0675 -3.4982 0.4844
C 1.2841 -0.1804 1.3649
H -1.2132 1.1611 -1.9731
C -0.2552 -6.8903 0.4699
O 1.6089 -2.8445 2.0088
C -0.1467 0.6768 -0.1893
H 3.2878 3.7433 1.9847
H 0.7007 2.9798 0.8711
C -3.4534 0.9725 -0.5411
O 0.6843 -6.8738 1.4254
O -0.2729 2.8174 -1.1454
H -0.5333 3.8871 -4.3309
C 0.8649 0.9830 0.7941
O -3.3998 2.2788 -1.1244
H 3.7828 2.0378 1.8806

**CCO[C@@H](c1c(NOC)cn(C(=O)Nc2cocn2)c1F)[C@H]1CO1, C14H17FN4O5**

Harmonic vibrations (cm^-1): 20, 33, 37, 42, 48, 65, 70, 80, 87, 94, 124, 131, 136, 160, 171, 175, 215, 223, 254, 264, 308, 332, 342, 351, 370, 374, 387, 421, 451, 484, 496, 508, 562, 585, 629, 653, 682, 694, 729, 730, 740, 752, 761, 794, 802, 822, 839, 858, 881, 887, 912, 935, 946, 967, 994, 1019, 1026, 1075, 1078, 1100, 1109, 1125, 1140, 1158, 1163, 1171, 1177, 1181, 1186, 1199, 1212, 1223, 1236, 1259, 1287, 1288, 1326, 1344, 1352, 1376, 1399, 1401, 1416, 1423, 1438, 1463, 1468, 1488, 1498, 1504, 1504, 1516, 1519, 1530, 1543, 1593, 1615, 1669, 1692, 1776, 2994, 3027, 3032, 3041, 3101, 3103, 3119, 3121, 3127, 3140, 3152, 3217, 3289, 3320, 3345, 3494, 3649
Zero-point energy: 837.0 kJ/mol
Entropy at 298.15 K (vibrations below 60 cm^-1 counted as 60): 681.4 J/(mol K)
Rotational constants (GHz): 0.391, 0.125, 0.112

41
C14H17FN4O5
O -4.5875 3.8999 3.0904
H 2.8567 0.3221 0.1843
C -3.4711 4.5660 3.4151
F 0.7695 1.4987 1.2146
C -1.2893 -0.9626 -0.1796
C 0.9516 -0.5487 -0.0534
H -2.2912 -3.9399 -2.8691
C 2.7481 1.5655 -2.2276
N -2.3729 4.0275 3.0002
N -1.0864 0.2228 0.5440
H 2.4064 2.2064 -3.0396
C 3.0865 -1.7401 0.5422
H 3.8345 1.6227 -2.1768
C -2.7997 2.8930 2.3350
H -1.5976 -2.3260 -3.1735
H 1.2092 0.0716 -2.4859
H 2.6580 -0.2027 -3.4528
O -0.9737 -3.3425 -1.4781
C -4.1496 2.8046 2.3832
H -3.5839 5.4725 3.9810
H -0.6207 -3.7837 -3.4737
H -2.2838 -1.3283 -0.3369
H 3.1669 -2.7495 2.4966
O 2.8394 -0.7959 -1.5594
H 1.5726 -1.9023 2.1312
C -1.3846 -3.3408 -2.8351
H 2.3342 1.9619 -1.3008
N -1.8374 2.0764 1.7590
H -4.8777 2.1142 2.0135
H -0.8813 2.3647 1.8684
C 2.5135 -2.2929 1.7656
C 2.3005 0.1399 -2.4843
H 4.1568 -1.8100 0.3873
C -0.0707 -1.4401 -0.5518
O -3.3062 0.5735 0.9165
H 0.9093 -3.1243 -0.9500
C 2.4375 -0.6108 -0.2144
C 0.2686 0.4300 0.5916
N 0.1947 -2.5416 -1.3751
O 2.4187 -3.0021 0.5230
C -2.1681 0.9508 1.0756

**CO/C(CS(C)(=O)=O)=N\COC(F)(F)F, C6H10F3NO4S**

Harmonic vibrations (cm^-1): 24, 30, 49, 55, 93, 122, 138, 156, 178, 213, 224, 236, 259, 293, 315, 349, 380, 434, 459, 474, 503, 517, 588, 615, 637, 668, 711, 727, 804, 842, 867, 914, 980, 988, 1073, 1080, 1092, 1132, 1144, 1183, 1184, 1194, 1219, 1243, 1258, 1313, 1331, 1342, 1360, 1380, 1438, 1449, 1457, 1464, 1488, 1504, 1514, 1527, 1732, 3051, 3061, 3067, 3100, 3125, 3145, 3166, 3173, 3178, 3188
Zero-point energy: 473.7 kJ/mol
Entropy at 298.15 K (vibrations below 60 cm^-1 counted as 60): 533.5 J/(mol K)
Rotational constants (GHz): 0.908, 0.288, 0.246

25
C6H10F3NO4S
H -1.8570 -1.3690 2.0249
C -0.3469 -0.9139 -0.1778
N 0.6562 -0.4709 -0.8162
O -1.8472 0.9410 1.6235
O -0.1846 -1.7666 0.8516
C 1.9476 -0.9039 -0.3657
H 2.1128 -0.6712 0.6869
F 4.2705 1.3684 -1.5949
O 2.9612 -0.2878 -1.1646
H -2.5155 -1.1363 -0.3352
C -1.7130 -0.4461 -0.5851
C -1.3165 -2.2138 1.6073
H -1.3105 3.2033 0.0744
H -0.9015 -2.8184 2.4055
C -1.1133 2.2874 -0.4779
F 2.4497 1.7885 -0.5186
C 3.4188 0.8829 -0.7115
S -2.1786 1.0797 0.2333
H -1.9684 -2.8324 0.9922
H -1.3708 2.4076 -1.5259
H -0.0811 1.9722 -0.3596
F 4.0551 0.7646 0.4618
H -1.7230 -0.2524 -1.6539
O -3.5273 1.3592 -0.1578
H 2.0835 -1.9721 -0.5167